# Conformers (calculated, isolated molecules, atoms numbered as in the SMILES, hydrogens last, ±0.004 eV)

## C/N=C(\COC(C)=O)P(C)C

| conformer | shape | relative energy (eV) |
| --- | --- | --- |
| 1 | N2-C3-C4-O5 -164°; C3-C4-O5-C6 79°; C4-O5-C6-C7 -173°; N2-C3-P9-C10 -12° | 0.000 |
| 2 | N2-C3-C4-O5 -176°; C3-C4-O5-C6 -165°; C4-O5-C6-C7 179°; N2-C3-P9-C10 9° | 0.050 |
| 3 | N2-C3-C4-O5 46°; C3-C4-O5-C6 77°; C4-O5-C6-C7 -177°; N2-C3-P9-C10 -112° | 0.058 |
| 4 | N2-C3-C4-O5 68°; C3-C4-O5-C6 -179°; C4-O5-C6-C7 180°; N2-C3-P9-C10 -15° | 0.059 |
| 5 | N2-C3-C4-O5 -61°; C3-C4-O5-C6 177°; C4-O5-C6-C7 -179°; N2-C3-P9-C10 -117° | 0.074 |

## C=C[C@H](S/C=C/F)C(F)F

| conformer | shape | relative energy (eV) |
| --- | --- | --- |
| 1 | C1-C2-C3-S4 -113°; C2-C3-S4-C5 -52°; C3-S4-C5-C6 116°; C2-C3-C8-F9 57° | 0.000 |
| 2 | C1-C2-C3-S4 -107°; C2-C3-S4-C5 77°; C3-S4-C5-C6 -109°; C2-C3-C8-F9 59° | 0.010 |
| 3 | C1-C2-C3-S4 -14°; C2-C3-S4-C5 -64°; C3-S4-C5-C6 -120°; C2-C3-C8-F9 -171° | 0.035 |
| 4 | C1-C2-C3-S4 14°; C2-C3-S4-C5 74°; C3-S4-C5-C6 -122°; C2-C3-C8-F9 -53° | 0.095 |

17
C=C[C@H](S/C=C/F)C(F)F conformer 1, 0.000 eV
C -0.5649 2.3633 0.5508
C -0.2227 1.0772 0.5509
C 0.8725 0.5278 -0.3022
S 0.2763 -0.6112 -1.6012
C -0.7036 -1.7462 -0.6924
C -2.0079 -1.7934 -0.9389
F -2.7874 -2.7175 -0.3687
C 1.9748 -0.1323 0.5028
F 1.4685 -1.1211 1.2877
F 2.5440 0.7770 1.3339
H -1.3655 2.7289 1.1765
H -0.0522 3.0821 -0.0743
H -0.7422 0.3697 1.1835
H 1.3405 1.3322 -0.8727
H -0.2394 -2.4409 -0.0076
H -2.5434 -1.1321 -1.6036
H 2.7527 -0.5634 -0.1246

17
C=C[C@H](S/C=C/F)C(F)F conformer 2, 0.010 eV
C 1.8122 -0.3735 0.8756
C 1.2474 0.3148 -0.1147
C -0.1080 0.9239 -0.0058
S -1.3369 -0.0114 -0.9985
C -1.5718 -1.3684 0.0809
C -1.0941 -2.5589 -0.2635
F -1.3177 -3.6406 0.4880
C -0.1576 2.3583 -0.4883
F 0.2355 2.4332 -1.7865
F 0.7054 3.1129 0.2355
H 2.7836 -0.8304 0.7574
H 1.3162 -0.4951 1.8296
H 1.7449 0.4220 -1.0699
H -0.4535 0.9198 1.0286
H -2.1386 -1.2406 0.9936
H -0.5164 -2.7637 -1.1523
H -1.1506 2.7977 -0.4099

17
C=C[C@H](S/C=C/F)C(F)F conformer 3, 0.035 eV
C -0.3011 0.4574 -2.3412
C 0.0639 -0.6139 -1.6416
C -0.5025 -1.0319 -0.3095
S -1.4857 0.2265 0.5477
C -0.2719 1.4561 0.8523
C -0.0062 1.7974 2.1086
F 0.8117 2.8170 2.3899
C 0.5907 -1.5693 0.5980
F 0.0553 -2.1219 1.7105
F 1.2632 -2.5627 -0.0475
H 0.1451 0.6581 -3.3038
H -1.0564 1.1411 -1.9790
H 0.8128 -1.2849 -2.0438
H -1.2046 -1.8583 -0.4541
H 0.1879 1.9809 0.0261
H -0.4149 1.3211 2.9873
H 1.3127 -0.8126 0.9003

17
C=C[C@H](S/C=C/F)C(F)F conformer 4, 0.095 eV
C -0.8305 1.0565 -1.4198
C 0.1179 1.3057 -0.5209
C 0.3492 0.5363 0.7525
S -0.5119 -1.0610 0.8660
C 0.4861 -1.9867 -0.2334
C -0.0609 -2.5610 -1.2979
F 0.6491 -3.3744 -2.0871
C -0.0819 1.3718 1.9476
F 0.5238 2.5865 1.8829
F 0.3177 0.7956 3.1044
H -0.9325 1.6798 -2.2955
H -1.5171 0.2306 -1.3006
H 0.7922 2.1403 -0.6687
H 1.4175 0.3473 0.8835
H 1.5294 -2.1457 0.0061
H -1.0885 -2.4520 -1.6111
H -1.1595 1.5307 1.9921

## CC(=O)c1ccccc1CN

| conformer | shape | relative energy (eV) |
| --- | --- | --- |
| 1 | C1-C2-C4-C5 -21°; C8-C9-C10-N11 -98°; C9-C10-N11-H21 51°; hydrogen bond N11-H···O3 2.24 Å | 0.000 |
| 2 | C1-C2-C4-C5 -24°; C8-C9-C10-N11 -93°; C9-C10-N11-H21 170°; hydrogen bond N11-H···O3 2.27 Å | 0.030 |
| 3 | C1-C2-C4-C5 17°; C8-C9-C10-N11 -10°; C9-C10-N11-H21 -74° | 0.053 |
| 4 | C1-C2-C4-C5 12°; C8-C9-C10-N11 -6°; C9-C10-N11-H21 -56° | 0.093 |

## O=[N+]([O-])[C@H]1N[C@H](/N=N/c2cnncn2)[C@H](CF)N1C(F)F

| conformer | shape | relative energy (eV) |
| --- | --- | --- |
| 1 | O1-N2-C4-N5 180°; N5-C6-N7-N8 135°; N7-N8-C9-C10 -38°; C6-C15-C16-F17 76°; C15-N18-C19-F20 44° | 0.000 |
| 2 | O1-N2-C4-N5 -6°; N5-C6-N7-N8 11°; N7-N8-C9-C10 33°; C6-C15-C16-F17 75°; C15-N18-C19-F20 -73° | 0.007 |
| 3 | O1-N2-C4-N5 -46°; N5-C6-N7-N8 115°; N7-N8-C9-C10 37°; C6-C15-C16-F17 171°; C15-N18-C19-F20 -174° | 0.022 |
| 4 | O1-N2-C4-N5 -45°; N5-C6-N7-N8 117°; N7-N8-C9-C10 139°; C6-C15-C16-F17 171°; C15-N18-C19-F20 68° | 0.041 |
| 5 | O1-N2-C4-N5 -27°; N5-C6-N7-N8 -13°; N7-N8-C9-C10 31°; C6-C15-C16-F17 73°; C15-N18-C19-F20 -73° | 0.067 |